**Enthalpies of isomers, calculated (isolated molecules, 298.15 K, ±0.2 kcal/mol)**

C9H12BNO2

isomer	ΔH relative to the lowest isomer listed (kcal/mol)
Cc1ccc(/C=N/CB(O)O)cc1	0.0
Cc1ccc(/C=N\CB(O)O)cc1	5.8

C6H12O2S

isomer	ΔH relative to the lowest isomer listed (kcal/mol)
CCC/C=C/S(C)(=O)=O	0.0
CCC/C=C\S(C)(=O)=O	2.3

C5H9NO3

isomer	ΔH relative to the lowest isomer listed (kcal/mol)
NC(=O)[C@H]1CO[C@@H](O)C1	0.0
NC(=O)[C@H]1CO[C@H](O)C1	1.3

C11H20

isomer	ΔH relative to the lowest isomer listed (kcal/mol)
CC(C)[C@H]1CCC[C@H]2CC[C@H]21	0.0
CC(C)[C@H]1CCC[C@@H]2CC[C@@H]21	0.3
CC(C)[C@H]1CCC[C@H]2CC[C@@H]21	4.2
CC(C)[C@H]1CCC[C@@H]2CC[C@H]21	7.1

C3H8N2OS

isomer	ΔH relative to the lowest isomer listed (kcal/mol)
CSC/C(N)=N/O	0.0
CSC/C(N)=N\O	4.7

C11H18O

isomer	ΔH relative to the lowest isomer listed (kcal/mol)
CC(C)(C)/C(=C/[C@H]1CO1)C1CC1	0.0
CC(C)(C)/C(=C\[C@H]1CO1)C1CC1	1.8